Reaction thermochemistry, calculated (isolated molecules, 298.15 K, ±3 kJ/mol):

reaction	heat of reaction (kJ/mol)	ΔG (kJ/mol)	log10 K
CC(=O)OC1(Cl)CCN(CN)C(=O)C1 + Cl → CC(=O)OC1CCN(CN)C(=O)C1 + ClCl	122	116	-20.3
CC(=O)O + NCN1CCC(O)CC1=O → CC(=O)OC1CCN(CN)C(=O)C1 + O	-14	-8	1.4
CC(=O)O + O=C1CC(O)CCN1Cl → CC(=O)OC1CCN(Cl)C(=O)C1 + O	-15	-8	1.5
CC(=O)OC1(Cl)CCN(Cl)C(=O)C1 + Cl → CC(=O)OC1CCN(Cl)C(=O)C1 + ClCl	118	114	-19.9
CC(=O)OC1CCN(OC(C)=O)C(=O)C1Cl + Cl → CC(=O)OC1CCN(OC(C)=O)C(=O)C1 + ClCl	102	100	-17.6
CC + CC(=O)ON1CCC(OC=O)CC1=O → CC(=O)OC1CCN(OC(C)=O)C(=O)C1 + C	-44	-42	7.4
CC(=O)O + O=C1CC(O)CCN1[N+](=O)[O-] → CC(=O)OC1CCN([N+](=O)[O-])C(=O)C1 + O	-14	-7	1.3
CC(=O)OC1CC(=O)N([N+](=O)[O-])CC1Cl + Cl → CC(=O)OC1CCN([N+](=O)[O-])C(=O)C1 + ClCl	116	114	-19.9